## Reaction energies, calculated (isolated molecules, 298.15 K, from a machine-learned potential, ±0.7 kcal/mol)

| reaction | reaction enthalpy (kcal/mol) | ΔG (kcal/mol) |
| --- | --- | --- |
| CN(C)CNC(=O)C(N)Cl + chlorine, ClCl -> CN(C)C(Cl)NC(=O)C(N)Cl + hydrogen chloride, Cl | -30.8 | -30.2 |
| CN(C)CNC(=O)C(N)Cl + chlorine, ClCl -> CN(CCl)CNC(=O)C(N)Cl + hydrogen chloride, Cl | -30.9 | -30.1 |